# Computed conformers of C#CC[C@@H](C)[C@@H]1CCNCN1 (gas phase, atoms numbered as in the SMILES, hydrogens last, ±0.1 kcal/mol)

conformer	shape	relative energy (kcal/mol)
1	C2-C3-C4-C5 64°; C3-C4-C6-C7 -175°; C4 on C6 equatorial	0.00
2	C2-C3-C4-C5 -64°; C3-C4-C6-C7 51°; C4 on C6 equatorial	1.13
3	C2-C3-C4-C5 66°; C3-C4-C6-C7 72°; C4 on C6 equatorial	1.24
4	C2-C3-C4-C5 65°; C3-C4-C6-C7 -63°; C4 on C6 equatorial	1.27
5	C2-C3-C4-C5 -61°; C3-C4-C6-C7 -179°; C4 on C6 axial	2.10